**Electron affinities of radicals, calculated (isolated molecules, 298.15 K, from a machine-learned potential, ±0.5 kcal/mol)**

radical,anion,electron affinity (kcal/mol)
COC(=O)c1ccc(C([NH])=O)[nH]1,COC(=O)c1ccc(C([NH-])=O)[nH]1,76.7
COC(=O)C1=CC=C(C(N)=O)[N]1,COC(=O)c1ccc(C(N)=O)[n-]1,76.4
c1coc(C2C[N]2)c1,c1coc(C2C[N-]2)c1,29.1
[O]CC1CCCC(Cl)C1,[O-]CC1CCCC(Cl)C1,51.4